Calculated conformers (isolated molecules, atoms numbered as in the SMILES, hydrogens last, machine-learned potential, ±0.1 kcal/mol)

CC(=O)N/C=C/C=N\[SiH3]

{"conformer": "1", "shape": "C1-C2-N4-C5 178°; C2-N4-C5-C6 -180°; C5-C6-C7-N8 180°", "relative_energy_kcal_per_mol": 0.00}
{"conformer": "2", "shape": "C1-C2-N4-C5 0°; C2-N4-C5-C6 179°; C5-C6-C7-N8 180°", "relative_energy_kcal_per_mol": 1.31}
{"conformer": "3", "shape": "C1-C2-N4-C5 179°; C2-N4-C5-C6 0°; C5-C6-C7-N8 -180°", "relative_energy_kcal_per_mol": 1.85}
{"conformer": "4", "shape": "C1-C2-N4-C5 179°; C2-N4-C5-C6 -177°; C5-C6-C7-N8 29°", "relative_energy_kcal_per_mol": 3.44}
{"conformer": "5", "shape": "C1-C2-N4-C5 0°; C2-N4-C5-C6 0°; C5-C6-C7-N8 180°", "relative_energy_kcal_per_mol": 4.07}

CC(=O)N/C=C\C=N/[SiH3]

{"conformer": "1", "shape": "C1-C2-N4-C5 -178°; C2-N4-C5-C6 180°; C5-C6-C7-N8 180°", "relative_energy_kcal_per_mol": 0.00}
{"conformer": "2", "shape": "C1-C2-N4-C5 179°; C2-N4-C5-C6 179°; C5-C6-C7-N8 -46°", "relative_energy_kcal_per_mol": 1.02}
{"conformer": "3", "shape": "C1-C2-N4-C5 0°; C2-N4-C5-C6 -180°; C5-C6-C7-N8 180°", "relative_energy_kcal_per_mol": 1.55}
{"conformer": "4", "shape": "C1-C2-N4-C5 -4°; C2-N4-C5-C6 176°; C5-C6-C7-N8 -48°", "relative_energy_kcal_per_mol": 3.33}

CC(=O)N/C=C/C=N/c1ccc(C#N)cc1

{"conformer": "1", "shape": "C1-C2-N4-C5 179°; C2-N4-C5-C6 180°; C5-C6-C7-N8 180°; C7-N8-C9-C10 -91°", "relative_energy_kcal_per_mol": 0.00}
{"conformer": "2", "shape": "C1-C2-N4-C5 178°; C2-N4-C5-C6 1°; C5-C6-C7-N8 179°; C7-N8-C9-C10 -45°", "relative_energy_kcal_per_mol": 1.18}
{"conformer": "3", "shape": "C1-C2-N4-C5 0°; C2-N4-C5-C6 179°; C5-C6-C7-N8 179°; C7-N8-C9-C10 94°", "relative_energy_kcal_per_mol": 1.62}
{"conformer": "4", "shape": "C1-C2-N4-C5 0°; C2-N4-C5-C6 -179°; C5-C6-C7-N8 5°; C7-N8-C9-C10 -138°", "relative_energy_kcal_per_mol": 1.83}
{"conformer": "5", "shape": "C1-C2-N4-C5 177°; C2-N4-C5-C6 0°; C5-C6-C7-N8 1°; C7-N8-C9-C10 91°", "relative_energy_kcal_per_mol": 3.55}

CC(=O)N/C=C/C=N\c1ccc(C#N)cc1

{"conformer": "1", "shape": "C1-C2-N4-C5 -177°; C2-N4-C5-C6 180°; C5-C6-C7-N8 -180°; C7-N8-C9-C10 -107°", "relative_energy_kcal_per_mol": 0.00}
{"conformer": "2", "shape": "C1-C2-N4-C5 179°; C2-N4-C5-C6 180°; C5-C6-C7-N8 180°; C7-N8-C9-C10 91°", "relative_energy_kcal_per_mol": 0.03}
{"conformer": "3", "shape": "C1-C2-N4-C5 0°; C2-N4-C5-C6 180°; C5-C6-C7-N8 -180°; C7-N8-C9-C10 90°", "relative_energy_kcal_per_mol": 1.71}
{"conformer": "4", "shape": "C1-C2-N4-C5 -178°; C2-N4-C5-C6 -1°; C5-C6-C7-N8 180°; C7-N8-C9-C10 93°", "relative_energy_kcal_per_mol": 2.15}

CC(=O)N/C=C\C=N/c1ccc(C#N)cc1

{"conformer": "1", "shape": "C1-C2-N4-C5 -178°; C2-N4-C5-C6 180°; C5-C6-C7-N8 180°; C7-N8-C9-C10 92°", "relative_energy_kcal_per_mol": 0.00}
{"conformer": "2", "shape": "C1-C2-N4-C5 -179°; C2-N4-C5-C6 179°; C5-C6-C7-N8 -35°; C7-N8-C9-C10 -55°", "relative_energy_kcal_per_mol": 0.25}
{"conformer": "3", "shape": "C1-C2-N4-C5 0°; C2-N4-C5-C6 -177°; C5-C6-C7-N8 -176°; C7-N8-C9-C10 -116°", "relative_energy_kcal_per_mol": 1.37}
{"conformer": "4", "shape": "C1-C2-N4-C5 0°; C2-N4-C5-C6 180°; C5-C6-C7-N8 -180°; C7-N8-C9-C10 -91°", "relative_energy_kcal_per_mol": 1.38}

CC(=O)N/C=C\C=N\c1ccc(C#N)cc1

{"conformer": "1", "shape": "C1-C2-N4-C5 178°; C2-N4-C5-C6 180°; C5-C6-C7-N8 2°; C7-N8-C9-C10 -139°; hydrogen bond N4-H···N8 1.96 Å", "relative_energy_kcal_per_mol": 0.00}
{"conformer": "2", "shape": "C1-C2-N4-C5 1°; C2-N4-C5-C6 179°; C5-C6-C7-N8 0°; C7-N8-C9-C10 141°; hydrogen bond N4-H···N8 1.98 Å", "relative_energy_kcal_per_mol": 2.65}
{"conformer": "3", "shape": "C1-C2-N4-C5 178°; C2-N4-C5-C6 -180°; C5-C6-C7-N8 -180°; C7-N8-C9-C10 91°", "relative_energy_kcal_per_mol": 7.58}
{"conformer": "4", "shape": "C1-C2-N4-C5 180°; C2-N4-C5-C6 180°; C5-C6-C7-N8 -180°; C7-N8-C9-C10 91°", "relative_energy_kcal_per_mol": 7.58}